# Computed conformers of CC(C)c1ccc2cccc(CO)c2c1 (gas phase, atoms numbered as in the SMILES, hydrogens last, ±0.004 eV)

conformer  shape                                                         ΔE (eV)
1          C1-C2-C4-C5 61°; C10-C11-C12-O13 115°; C11-C12-O13-H30 -49°   0.000
2          C1-C2-C4-C5 117°; C10-C11-C12-O13 116°; C11-C12-O13-H30 -50°  0.015
3          C1-C2-C4-C5 62°; C10-C11-C12-O13 0°; C11-C12-O13-H30 -179°    0.057
4          C1-C2-C4-C5 62°; C10-C11-C12-O13 112°; C11-C12-O13-H30 -180°  0.071
5          C1-C2-C4-C5 118°; C10-C11-C12-O13 0°; C11-C12-O13-H30 -180°   0.078